# Computed vibrations (isolated molecules, harmonic)

## C=C(C)[C@@H]1CC[C@@H](S(C)(=O)=O)CC1, C10H18O2S

Frequencies (harmonic, cm-1): 21, 49, 55, 119, 161, 180, 195, 210, 223, 231, 262, 309, 318, 358, 391, 449, 458, 490, 506, 525, 543, 562, 733, 758, 777, 806, 819, 874, 916, 918, 919, 963, 968, 989, 994, 1017, 1045, 1064, 1065, 1081, 1115, 1131, 1163, 1178, 1234, 1243, 1273, 1308, 1317, 1323, 1331, 1337, 1351, 1368, 1376, 1380, 1391, 1398, 1419, 1458, 1461, 1467, 1488, 1494, 1497, 1499, 1504, 1511, 1699, 3013, 3025, 3030, 3037, 3037, 3042, 3049, 3063, 3080, 3084, 3094, 3096, 3111, 3128, 3139, 3166, 3180, 3227
Zero-point energy: 709.6 kJ/mol
Entropy at 298.15 K (vibrations below 60 cm^-1 counted as 60): 490.4 J/(mol K)
Rotational constants (GHz): 1.847, 0.327, 0.319

## C[Si](C)(C)c1nccc(CSc2ccoc2NO)n1, C12H17N3O2SSi

Frequencies (harmonic, cm-1): 12, 24, 39, 58, 69, 85, 103, 116, 126, 140, 162, 168, 175, 183, 187, 197, 217, 220, 241, 265, 311, 332, 367, 392, 411, 422, 456, 520, 537, 615, 628, 634, 672, 680, 702, 709, 712, 731, 738, 770, 771, 778, 814, 847, 864, 864, 866, 870, 880, 905, 912, 923, 1002, 1003, 1003, 1046, 1094, 1110, 1148, 1166, 1195, 1225, 1237, 1251, 1281, 1285, 1290, 1307, 1315, 1368, 1383, 1434, 1453, 1456, 1460, 1463, 1464, 1465, 1469, 1476, 1486, 1560, 1598, 1608, 1630, 3027, 3028, 3032, 3064, 3110, 3111, 3114, 3116, 3120, 3125, 3126, 3168, 3201, 3261, 3296, 3476, 3821
Zero-point energy: 731.8 kJ/mol
Entropy at 298.15 K (vibrations below 60 cm^-1 counted as 60): 633.6 J/(mol K)
Rotational constants (GHz): 0.550, 0.226, 0.213

## C=CC/C(Cc1ccc([N+](=O)[O-])cc1)=N/C, C12H14N2O2

Frequencies (harmonic, cm-1): 5, 22, 44, 53, 59, 63, 86, 137, 179, 199, 280, 286, 314, 348, 381, 391, 417, 423, 488, 530, 535, 566, 640, 667, 678, 716, 758, 802, 835, 852, 868, 875, 912, 941, 946, 958, 986, 997, 1024, 1036, 1047, 1093, 1118, 1121, 1134, 1159, 1183, 1199, 1225, 1243, 1283, 1310, 1319, 1328, 1340, 1351, 1386, 1434, 1447, 1455, 1475, 1477, 1496, 1526, 1535, 1585, 1648, 1655, 1687, 1719, 3018, 3040, 3062, 3086, 3107, 3115, 3134, 3139, 3152, 3182, 3188, 3234, 3234, 3235
Zero-point energy: 635.2 kJ/mol
Entropy at 298.15 K (vibrations below 60 cm^-1 counted as 60): 538.2 J/(mol K)
Rotational constants (GHz): 0.935, 0.272, 0.231